## Reaction thermochemistry (calculated, isolated molecules, 298.15 K, from a machine-learned potential, ±3 kJ/mol)

reaction: type | heat of reaction (kJ/mol)
O=C(O)C1CN1CF + CO → COC(=O)C1CN1CF + O: esterification with methanol | -20
O=C(O)C1CN1CF + CN → CNC(=O)C1CN1CF + O: condensation of the acid with methylamine | -40
C#CCC(N)(O)CC=O + ClCl → C#CC(Cl)C(N)(O)CC=O + Cl: chlorination of a saturated carbon | -103
C#CCC(N)(O)CC=O → C#CC=C(N)CC=O + O: loss of water | 32
OCCOc1cccc(Cc2ccccc2)c1 + C → CCOc1cccc(Cc2ccccc2)c1 + CO: exchange of groups with methane | 24
OCCOc1cccc(Cc2ccccc2)c1 → O=CCOc1cccc(Cc2ccccc2)c1 + [H][H]: loss of hydrogen from the alcohol | 85
O=C(O)C1CC(=O)N(O)C1 + ClCl → O=C(O)C1CC(=O)N(O)C1Cl + Cl: chlorination of a saturated carbon | -128
O=C(O)C1CC(=O)N(O)C1 → O=C1CCCN1O + O=C=O: loss of carbon dioxide | -31